# Conformers of CP(C)[C@@H]1C[C@@]2([C@H](N)C#N)NCC[C@H]2N1, calculated (gas phase, atoms numbered as in the SMILES, hydrogens last, ±0.1 kcal/mol)

{"conformer": "1", "shape": "C1-P2-C4-C5 78°; C5-C6-C7-N8 65°; C6-C7-N8-H26 174°", "relative_energy_kcal_per_mol": 0.00}
{"conformer": "2", "shape": "C1-P2-C4-C5 -166°; C5-C6-C7-N8 -62°; C6-C7-N8-H26 166°", "relative_energy_kcal_per_mol": 2.49}
{"conformer": "3", "shape": "C1-P2-C4-C5 -53°; C5-C6-C7-N8 -53°; C6-C7-N8-H26 -46°", "relative_energy_kcal_per_mol": 2.72}
{"conformer": "4", "shape": "C1-P2-C4-C5 43°; C5-C6-C7-N8 -177°; C6-C7-N8-H26 174°", "relative_energy_kcal_per_mol": 2.91}
{"conformer": "5", "shape": "C1-P2-C4-C5 -170°; C5-C6-C7-N8 -63°; C6-C7-N8-H26 -171°", "relative_energy_kcal_per_mol": 3.54}